Computed reaction thermochemistry (gas phase, 298.15 K, machine-learned potential, ±0.5 kcal/mol)

reaction	reaction enthalpy (kcal/mol)	ΔG (kcal/mol)
C=CCC(=O)OCN + hydrogen, [H][H] → CCCC(=O)OCN	-29.7	-21.2
C=CCC(=O)OCN + hydrogen bromide, Br → NCOC(=O)CCCBr	-16.2	-5.6